# Bond strengths, calculated (isolated molecules, 298.15 K, ±0.5 kcal/mol)

## OB(O)C1CSCO1

{"bond": "B-O", "radicals_formed": "[OH] + O[B]C1CSCO1", "bond_dissociation_enthalpy_kcal_per_mol": 149.5}
{"bond": "C-B", "radicals_formed": "O[B]O + [CH]1CSCO1", "bond_dissociation_enthalpy_kcal_per_mol": 96.1}
{"bond": "O-H", "radicals_formed": "[O]B(O)C1CSCO1 + [H]", "bond_dissociation_enthalpy_kcal_per_mol": 115.6}
{"bond": "C-H", "radicals_formed": "OB(O)[C]1CSCO1 + [H]", "bond_dissociation_enthalpy_kcal_per_mol": 85.3}
{"bond": "C-H", "radicals_formed": "OB(O)C1[CH]SCO1 + [H]", "bond_dissociation_enthalpy_kcal_per_mol": 91.7}
{"bond": "C-H", "radicals_formed": "OB(O)C1CS[CH]O1 + [H]", "bond_dissociation_enthalpy_kcal_per_mol": 91.4}

## OB(O)C1OCCCO1

{"bond": "B-O", "radicals_formed": "[OH] + O[B]C1OCCCO1", "bond_dissociation_enthalpy_kcal_per_mol": 153.3}
{"bond": "C-B", "radicals_formed": "O[B]O + [CH]1OCCCO1", "bond_dissociation_enthalpy_kcal_per_mol": 97.7}
{"bond": "O-H", "radicals_formed": "[O]B(O)C1OCCCO1 + [H]", "bond_dissociation_enthalpy_kcal_per_mol": 118.6}
{"bond": "C-H", "radicals_formed": "OB(O)[C]1OCCCO1 + [H]", "bond_dissociation_enthalpy_kcal_per_mol": 87.0}
{"bond": "C-H", "radicals_formed": "OB(O)C1O[CH]CCO1 + [H]", "bond_dissociation_enthalpy_kcal_per_mol": 96.6}
{"bond": "C-H", "radicals_formed": "OB(O)C1OC[CH]CO1 + [H]", "bond_dissociation_enthalpy_kcal_per_mol": 101.7}

## OB(O)CC1CCCS1

{"bond": "B-O", "radicals_formed": "[OH] + O[B]CC1CCCS1", "bond_dissociation_enthalpy_kcal_per_mol": 149.0}
{"bond": "C-B", "radicals_formed": "O[B]O + [CH2]C1CCCS1", "bond_dissociation_enthalpy_kcal_per_mol": 102.4}
{"bond": "C-C", "radicals_formed": "[CH2]B(O)O + [CH]1CCCS1", "bond_dissociation_enthalpy_kcal_per_mol": 76.6}
{"bond": "O-H", "radicals_formed": "[O]B(O)CC1CCCS1 + [H]", "bond_dissociation_enthalpy_kcal_per_mol": 107.0}
{"bond": "C-H", "radicals_formed": "OB(O)[CH]C1CCCS1 + [H]", "bond_dissociation_enthalpy_kcal_per_mol": 95.0}
{"bond": "C-H", "radicals_formed": "OB(O)C[C]1CCCS1 + [H]", "bond_dissociation_enthalpy_kcal_per_mol": 90.4}
{"bond": "C-H", "radicals_formed": "OB(O)CC1[CH]CCS1 + [H]", "bond_dissociation_enthalpy_kcal_per_mol": 99.2}
{"bond": "C-H", "radicals_formed": "OB(O)CC1C[CH]CS1 + [H]", "bond_dissociation_enthalpy_kcal_per_mol": 98.8}
{"bond": "C-H", "radicals_formed": "OB(O)CC1CC[CH]S1 + [H]", "bond_dissociation_enthalpy_kcal_per_mol": 92.3}

## OB(O)CC1CCSC1

{"bond": "B-O", "radicals_formed": "[OH] + O[B]CC1CCSC1", "bond_dissociation_enthalpy_kcal_per_mol": 148.6}
{"bond": "C-B", "radicals_formed": "O[B]O + [CH2]C1CCSC1", "bond_dissociation_enthalpy_kcal_per_mol": 103.0}
{"bond": "C-C", "radicals_formed": "[CH2]B(O)O + [CH]1CCSC1", "bond_dissociation_enthalpy_kcal_per_mol": 83.1}
{"bond": "O-H", "radicals_formed": "[O]B(O)CC1CCSC1 + [H]", "bond_dissociation_enthalpy_kcal_per_mol": 113.7}
{"bond": "C-H", "radicals_formed": "OB(O)[CH]C1CCSC1 + [H]", "bond_dissociation_enthalpy_kcal_per_mol": 94.5}
{"bond": "C-H", "radicals_formed": "OB(O)C[C]1CCSC1 + [H]", "bond_dissociation_enthalpy_kcal_per_mol": 97.0}
{"bond": "C-H", "radicals_formed": "OB(O)CC1[CH]CSC1 + [H]", "bond_dissociation_enthalpy_kcal_per_mol": 98.9}
{"bond": "C-H", "radicals_formed": "OB(O)CC1C[CH]SC1 + [H]", "bond_dissociation_enthalpy_kcal_per_mol": 91.4}
{"bond": "C-H", "radicals_formed": "OB(O)CC1[CH]SCC1 + [H]", "bond_dissociation_enthalpy_kcal_per_mol": 91.3}